Isomers (computed, gas phase, 298.15 K)

**C8H14N2O3 (±2 kJ/mol)**

isomer: ΔH relative to the lowest isomer listed (kJ/mol)
- COC(=O)CNC(=O)NCC1CC1: 52
- CC(=O)OCNC(=O)NCC1CC1: 22
- CC(=O)NCNC(=O)OCC1CC1: 16
- CC(=O)NCOC(=O)NCC1CC1: 16
- CC(=O)CCC(=N)OCNC(C)=O: 0

**C11H13N (±0.9 kJ/mol)**

- C/N=C\C=C/c1ccc(C)cc1: 28
- C/N=C\C=C\c1ccc(C)cc1: 15
- C/N=C/C=C\c1ccc(C)cc1: 13
- C/N=C/C=C/c1ccc(C)cc1: 0

**C7H9NO2 (±1.9 kJ/mol)**

- C#C[C@@H]1CC(=O)N(OC)C1: 320
- C#CC/C=C\OCC(N)=O: 208
- C#C[C@@H]1NC(=O)[C@H]1CCO: 206
- C#CCNC(=O)OCC=C: 195
- C#CCC(=O)/C=C(\O)CN: 183
- COc1coc(C2CC2)n1: 161
- CC(=O)C[C@@H](C#N)[C@H]1CO1: 139
- C=CC[C@@](O)(C#N)C(C)=O: 93
- C=CCOC(=O)CCC#N: 57
- O=Cc1ccc(CCO)[nH]1: 19
- N#C[C@@H]1CCC(=O)[C@@H](O)C1: 4
- OCCc1cc(O)ccn1: 0

**C8H17P (±0.8 kJ/mol)**

- CC[C@@H]1CC[C@@H]1P(C)C: 4
- CC[C@@H]1CC[C@H]1P(C)C: 0

**C8H14O2 (±0.8 kJ/mol)**

- OCC[C@@H]1CC[C@@H]1[C@@H]1CO1: 13
- OCC[C@@H]1CC[C@@H]1[C@H]1CO1: 6
- OCC[C@@H]1CC[C@H]1[C@H]1CO1: 2
- OCC[C@@H]1CC[C@H]1[C@@H]1CO1: 0

**C7H6N2O2 (±2 kJ/mol)**

- N#C[C@H]1C=C[C@H]([N+](=O)[O-])C=C1: 142
- N#C/C(Cc1ccco1)=N\O: 22
- N#CC/C(=N/O)c1ccco1: 0

**C10H13FN2 (±1 kJ/mol)**

- CN(C)/C=N\Cc1ccc(F)cc1: 34
- CN(C)/C=N/Cc1ccc(F)cc1: 0

**C9H15N5O (±1 kJ/mol)**

- N[C@@H](O)[C@@H](c1cnccn1)N1CCNC1: 2
- N[C@@H](O)[C@H](c1cnccn1)N1CCNC1: 0